Conformers (calculated, gas phase, atoms numbered as in the SMILES, hydrogens last, ±0.1 kcal/mol)

**CC[C@@H]1[C@@H](S)[C@@](N)(/N=C/c2coc(C)c2)C[C@@]2(NC(C)=O)O[C@H]12**

| conformer | shape | ΔE (kcal/mol) |
| --- | --- | --- |
| 1 | C1-C2-C3-C4 -77°; C3-C4-S5-H31 68°; C4-C6-N7-H32 -71°; C4-C6-N8-C9 -130°; N8-C9-C10-C11 -179°; hydrogen bond N7-H···O21 2.08 Å | 0.00 |
| 2 | C1-C2-C3-C4 -107°; C3-C4-S5-H31 64°; C4-C6-N7-H32 -174°; C4-C6-N8-C9 -119°; N8-C9-C10-C11 -178° | 3.73 |
| 3 | C1-C2-C3-C4 62°; C3-C4-S5-H31 -115°; C4-C6-N7-H32 47°; C4-C6-N8-C9 -128°; N8-C9-C10-C11 179°; hydrogen bond N7-H···O21 2.08 Å | 4.24 |
| 4 | C1-C2-C3-C4 177°; C3-C4-S5-H31 64°; C4-C6-N7-H32 -179°; C4-C6-N8-C9 -115°; N8-C9-C10-C11 -178° | 4.37 |
| 5 | C1-C2-C3-C4 -105°; C3-C4-S5-H31 64°; C4-C6-N7-H32 -174°; C4-C6-N8-C9 -119°; N8-C9-C10-C11 4° | 5.31 |

**O=C/C(=N/O)[C@@H]1CCC[C@@H]2C[C@@]21Br**

| conformer | shape | ΔE (kcal/mol) |
| --- | --- | --- |
| 1 | O1-C2-C3-N4 174°; C3-N4-O5-H15 -179°; C2-C3-C6-C7 57° | 0.00 |
| 2 | O1-C2-C3-N4 -173°; C3-N4-O5-H15 180°; C2-C3-C6-C7 -115° | 0.94 |
| 3 | O1-C2-C3-N4 -176°; C3-N4-O5-H15 178°; C2-C3-C6-C7 -105° | 2.48 |